# Reaction enthalpies from bond strengths, calculated (gas phase, 298.15 K, bond dissociation enthalpies in kcal/mol, ±0.5 kcal/mol)

NS(=O)(=O)Cc1ccc(C(F)(F)F)cc1 + ClCl (chlorine) → Cl (hydrogen chloride) + NS(=O)(=O)Cc1ccc(C(F)(F)F)cc1Cl; broken H-C in NS(=O)(=O)Cc1ccc(C(F)(F)F)cc1 114.3, Cl-Cl in ClCl (chlorine) 57.8; formed H-Cl in Cl (hydrogen chloride) 103.0, C-Cl in NS(=O)(=O)Cc1ccc(C(F)(F)F)cc1Cl 97.3; ΔH 172.1 - 200.3 = -28.2 kcal/mol

NCC(C=O)COC(F)(F)F + C (methane) → CC(C=O)COC(F)(F)F + CN (methylamine); broken C-C in NCC(C=O)COC(F)(F)F 75.2, C-H in C (methane) 104.7; formed C-C in CC(C=O)COC(F)(F)F 82.3, C-H in CN (methylamine) 92.7; ΔH 179.9 - 175.0 = 4.9 kcal/mol

C=CC(O)C(=O)OC + C (methane) → CC (ethane) + C=CC(O)C(=O)O; broken C-O in C=CC(O)C(=O)OC 90.9, C-H in C (methane) 104.7; formed C-C in CC (ethane) 90.0, O-H in C=CC(O)C(=O)O 112.4; ΔH 195.6 - 202.4 = -6.8 kcal/mol